Computed proton affinities of CCC(C)Oc1ccccc1 (gas phase, 298.15 K, ±0.5 kcal/mol)

ion formed: atom; proton affinity (kcal/mol)
CCC(C)[OH+]c1ccccc1: O; 197.3